Geometry, computed (gas phase, Å, at the energy minimum):

45
C14H25N3OS2
H -1.887 -2.738 1.370
S -3.144 -1.363 3.396
H 3.184 1.433 -2.174
H -0.516 -2.069 4.094
H -0.529 0.736 -0.637
C 0.207 1.641 -3.119
H -2.351 -1.617 0.064
C 0.254 -1.093 1.432
C 2.460 1.371 -2.984
H 2.171 -0.128 1.425
N -0.672 -1.078 4.223
H -2.616 0.888 -3.650
H -1.478 2.799 -3.204
H 2.497 0.166 3.783
H -1.636 0.533 3.431
H 0.262 0.718 4.595
S 0.558 -1.394 -0.340
H -0.841 -0.607 -4.098
C -0.923 -0.370 -3.037
H 0.232 1.520 -4.215
C 1.784 -0.049 -3.061
H 1.744 -0.390 -4.096
H 0.871 0.902 1.997
C -1.923 0.805 -2.813
N 1.394 2.395 -2.782
C 1.664 -0.469 3.472
N -1.098 2.042 -2.655
H 0.919 -0.647 5.475
C -1.533 -0.529 3.209
H 0.430 -2.086 1.856
C -2.201 -1.715 1.135
C 0.391 0.286 -1.004
C 0.547 -0.333 4.499
C -1.199 -0.704 1.692
H 2.037 -1.498 3.485
H -1.401 0.258 1.217
C 1.270 -0.116 2.040
H -2.516 0.650 -1.911
H -1.229 -1.270 -2.508
H 2.990 1.582 -3.912
H 1.230 0.881 -0.642
H 2.325 -0.791 -2.477
C 0.382 0.240 -2.536
O -3.450 -1.433 1.761
H 1.342 2.642 -1.801

Structure: C1CN[C@@H]2SOC[C@@H]2[C@@H](SC[C@]23CCN[C@@H]2NCC3)C1